Calculated bond dissociation enthalpies (gas phase, 298.15 K, from a machine-learned potential, ±0.5 kcal/mol):

C=C(C)CC(=O)C(=O)CS(C)(=O)=O:

| bond | radicals formed | bond dissociation enthalpy (kcal/mol) |
| --- | --- | --- |
| C-H | [CH]=C(C)CC(=O)C(=O)CS(C)(=O)=O + hydrogen atom, [H] | 112.6 |
| C-H | [CH2]S(=O)(=O)CC(=O)C(=O)CC(=C)C + hydrogen atom, [H] | 105.1 |
| C-C | C=[C]CC(=O)C(=O)CS(C)(=O)=O + methyl radical, [CH3] | 101.3 |
| C-H | C=C(C)CC(=O)C(=O)[CH]S(C)(=O)=O + hydrogen atom, [H] | 98.4 |
| C-C | C=[C]C + [CH2]C(=O)C(=O)CS(C)(=O)=O | 91.9 |
| C-H | [CH2]C(=C)CC(=O)C(=O)CS(C)(=O)=O + hydrogen atom, [H] | 89.1 |
| C-C | C=C(C)CC(=O)[C]=O + [CH2]S(C)(=O)=O | 84.1 |
| C-H | C=C(C)[CH]C(=O)C(=O)CS(C)(=O)=O + hydrogen atom, [H] | 81.3 |
| C-C | C=C(C)C[C]=O + CS(=O)(=O)C[C]=O | 75.7 |
| C-S | C=C(C)CC(=O)C(=O)C[S](=O)=O + methyl radical, [CH3] | 73.3 |
| C-C | [CH2]C(=C)C + CS(=O)(=O)CC(=O)[C]=O | 71.1 |
| C-S | [CH2]C(=O)C(=O)CC(=C)C + C[S](=O)=O | 62.9 |

C=C(C)CC(=O)C(=O)C[Si](C)(C)C:

| bond | radicals formed | bond dissociation enthalpy (kcal/mol) |
| --- | --- | --- |
| C-H | [CH]=C(C)CC(=O)C(=O)C[Si](C)(C)C + hydrogen atom, [H] | 113.0 |
| C-H | [CH2][Si](C)(C)CC(=O)C(=O)CC(=C)C + hydrogen atom, [H] | 101.5 |
| C-C | C=[C]CC(=O)C(=O)C[Si](C)(C)C + methyl radical, [CH3] | 101.0 |
| C-H | C=C(C)CC(=O)C(=O)[CH][Si](C)(C)C + hydrogen atom, [H] | 95.5 |
| C-Si | C=C(C)CC(=O)C(=O)C[Si](C)C + methyl radical, [CH3] | 92.5 |
| C-C | C=[C]C + [CH2]C(=O)C(=O)C[Si](C)(C)C | 92.3 |
| C-Si | [CH2]C(=O)C(=O)CC(=C)C + C[Si](C)C | 89.2 |
| C-H | [CH2]C(=C)CC(=O)C(=O)C[Si](C)(C)C + hydrogen atom, [H] | 88.8 |
| C-C | C=C(C)CC(=O)[C]=O + [CH2][Si](C)(C)C | 86.4 |
| C-H | C=C(C)[CH]C(=O)C(=O)C[Si](C)(C)C + hydrogen atom, [H] | 82.3 |
| C-C | C=C(C)C[C]=O + C[Si](C)(C)C[C]=O | 75.1 |
| C-C | [CH2]C(=C)C + C[Si](C)(C)CC(=O)[C]=O | 71.8 |

C=CCC(=O)C(=O)CBr:

| bond | radicals formed | bond dissociation enthalpy (kcal/mol) |
| --- | --- | --- |
| C-H | [CH]=CCC(=O)C(=O)CBr + hydrogen atom, [H] | 111.8 |
| C-H | C=[C]CC(=O)C(=O)CBr + hydrogen atom, [H] | 108.7 |
| C-C | vinyl radical, [CH]=C + [CH2]C(=O)C(=O)CBr | 92.9 |
| C-H | C=CCC(=O)C(=O)[CH]Br + hydrogen atom, [H] | 89.7 |
| C-C | C=CCC(=O)[C]=O + [CH2]Br | 80.3 |
| C-H | C=C[CH]C(=O)C(=O)CBr + hydrogen atom, [H] | 79.2 |
| C-C | C=CC[C]=O + O=[C]CBr | 72.1 |
| C-C | allyl radical, [CH2]C=C + O=[C]C(=O)CBr | 67.8 |
| C-Br | [CH2]C(=O)C(=O)CC=C + bromine atom, [Br] | 60.3 |

C=CCC(=O)C(=O)CC(F)F:

| bond | radicals formed | bond dissociation enthalpy (kcal/mol) |
| --- | --- | --- |
| C-F | C=CCC(=O)C(=O)C[CH]F + fluorine atom, [F] | 119.9 |
| C-H | [CH]=CCC(=O)C(=O)CC(F)F + hydrogen atom, [H] | 111.2 |
| C-H | C=[C]CC(=O)C(=O)CC(F)F + hydrogen atom, [H] | 109.3 |
| C-H | C=CCC(=O)C(=O)C[C](F)F + hydrogen atom, [H] | 102.4 |
| C-H | C=CCC(=O)C(=O)[CH]C(F)F + hydrogen atom, [H] | 94.9 |
| C-C | vinyl radical, [CH]=C + [CH2]C(=O)C(=O)CC(F)F | 92.6 |
| C-C | [CH2]C(=O)C(=O)CC=C + F[CH]F | 86.4 |
| C-C | C=CCC(=O)[C]=O + [CH2]C(F)F | 83.8 |
| C-H | C=C[CH]C(=O)C(=O)CC(F)F + hydrogen atom, [H] | 78.8 |
| C-C | C=CC[C]=O + O=[C]CC(F)F | 74.1 |
| C-C | allyl radical, [CH2]C=C + O=[C]C(=O)CC(F)F | 69.6 |

C=CCC(=O)C(=O)CC1CCC1:

| bond | radicals formed | bond dissociation enthalpy (kcal/mol) |
| --- | --- | --- |
| C-H | [CH]=CCC(=O)C(=O)CC1CCC1 + hydrogen atom, [H] | 110.8 |
| C-H | C=[C]CC(=O)C(=O)CC1CCC1 + hydrogen atom, [H] | 108.2 |
| C-H | C=CCC(=O)C(=O)CC1[CH]CC1 + hydrogen atom, [H] | 100.0 |
| C-H | C=CCC(=O)C(=O)CC1C[CH]C1 + hydrogen atom, [H] | 99.8 |
| C-H | C=CCC(=O)C(=O)C[C]1CCC1 + hydrogen atom, [H] | 98.5 |
| C-C | vinyl radical, [CH]=C + [CH2]C(=O)C(=O)CC1CCC1 | 92.5 |
| C-H | C=CCC(=O)C(=O)[CH]C1CCC1 + hydrogen atom, [H] | 88.8 |
| C-C | [CH2]C(=O)C(=O)CC=C + [CH]1CCC1 | 83.3 |
| C-C | C=CCC(=O)[C]=O + [CH2]C1CCC1 | 82.9 |
| C-H | C=C[CH]C(=O)C(=O)CC1CCC1 + hydrogen atom, [H] | 78.8 |
| C-C | C=CC[C]=O + O=[C]CC1CCC1 | 73.1 |
| C-C | allyl radical, [CH2]C=C + O=[C]C(=O)CC1CCC1 | 68.2 |

C=CCC(=O)C(=O)Cc1cccs1:

| bond | radicals formed | bond dissociation enthalpy (kcal/mol) |
| --- | --- | --- |
| C-H | C=CCC(=O)C(=O)Cc1cc[c]s1 + hydrogen atom, [H] | 117.7 |
| C-H | C=CCC(=O)C(=O)Cc1[c]ccs1 + hydrogen atom, [H] | 116.3 |
| C-H | C=CCC(=O)C(=O)Cc1c[c]cs1 + hydrogen atom, [H] | 115.5 |
| C-H | [CH]=CCC(=O)C(=O)Cc1cccs1 + hydrogen atom, [H] | 111.3 |
| C-H | C=[C]CC(=O)C(=O)Cc1cccs1 + hydrogen atom, [H] | 109.0 |
| C-C | [CH2]C(=O)C(=O)CC=C + [c]1cccs1 | 100.2 |
| C-C | vinyl radical, [CH]=C + [CH2]C(=O)C(=O)Cc1cccs1 | 93.1 |
| C-H | C=C[CH]C(=O)C(=O)Cc1cccs1 + hydrogen atom, [H] | 80.5 |
| C-H | C=CCC(=O)C(=O)[CH]c1cccs1 + hydrogen atom, [H] | 77.8 |
| C-C | C=CC[C]=O + O=[C]Cc1cccs1 | 74.2 |
| C-C | allyl radical, [CH2]C=C + O=[C]C(=O)Cc1cccs1 | 68.7 |
| C-C | C=CCC(=O)[C]=O + [CH2]c1cccs1 | 68.5 |

C=CCCC(=O)C(=O)CC:

| bond | radicals formed | bond dissociation enthalpy (kcal/mol) |
| --- | --- | --- |
| C-H | [CH]=CCCC(=O)C(=O)CC + hydrogen atom, [H] | 110.8 |
| C-H | C=[C]CCC(=O)C(=O)CC + hydrogen atom, [H] | 107.8 |
| C-H | [CH2]CC(=O)C(=O)CCC=C + hydrogen atom, [H] | 101.8 |
| C-C | vinyl radical, [CH]=C + [CH2]CC(=O)C(=O)CC | 100.0 |
| C-H | C=CC[CH]C(=O)C(=O)CC + hydrogen atom, [H] | 90.3 |
| C-H | C=CCCC(=O)C(=O)[CH]C + hydrogen atom, [H] | 89.4 |
| C-H | C=C[CH]CC(=O)C(=O)CC + hydrogen atom, [H] | 85.3 |
| C-C | [CH2]CC=C + CCC(=O)[C]=O | 84.1 |
| C-C | C=CCCC(=O)[C]=O + ethyl radical, [CH2]C | 83.9 |
| C-C | [CH2]C(=O)C(=O)CCC=C + methyl radical, [CH3] | 83.2 |
| C-C | C=CCC[C]=O + CC[C]=O | 73.6 |
| C-C | allyl radical, [CH2]C=C + [CH2]C(=O)C(=O)CC | 67.9 |

C=CCCC(=O)C(=O)CCl:

| bond | radicals formed | bond dissociation enthalpy (kcal/mol) |
| --- | --- | --- |
| C-H | [CH]=CCCC(=O)C(=O)CCl + hydrogen atom, [H] | 110.6 |
| C-H | C=[C]CCC(=O)C(=O)CCl + hydrogen atom, [H] | 107.8 |
| C-C | vinyl radical, [CH]=C + [CH2]CC(=O)C(=O)CCl | 100.3 |
| C-H | C=CC[CH]C(=O)C(=O)CCl + hydrogen atom, [H] | 89.9 |
| C-H | C=CCCC(=O)C(=O)[CH]Cl + hydrogen atom, [H] | 87.7 |
| C-H | C=C[CH]CC(=O)C(=O)CCl + hydrogen atom, [H] | 85.2 |
| C-C | [CH2]CC=C + O=[C]C(=O)CCl | 82.7 |
| C-C | C=CCCC(=O)[C]=O + [CH2]Cl | 78.4 |
| C-Cl | [CH2]C(=O)C(=O)CCC=C + chlorine atom, [Cl] | 73.2 |
| C-C | C=CCC[C]=O + O=[C]CCl | 72.3 |
| C-C | allyl radical, [CH2]C=C + [CH2]C(=O)C(=O)CCl | 67.8 |